## Geometry, computed (gas phase, Å, at the energy minimum)

20
C5H9NO4S
O -0.951 -1.917 1.088
H -0.212 -1.199 3.759
H -1.578 0.371 -0.875
S -0.742 -0.586 1.601
C 0.046 1.117 -2.020
H 0.225 1.345 0.694
H 1.222 -1.282 2.696
O -1.873 0.209 1.973
C 0.352 -0.696 2.977
H 1.192 -0.114 0.318
H 0.625 0.306 3.295
C -0.511 0.147 -0.977
C 1.526 1.030 -2.055
C 0.187 0.304 0.372
H -0.502 -0.090 -3.394
H -0.217 2.137 -1.742
O -0.313 -1.136 -1.522
H -0.640 -1.781 -0.881
O -0.520 0.867 -3.273
N 2.680 0.968 -2.034
SMILES: CS(=O)(=O)C[C@H](O)[C@H](O)C#N

26
C6H14O5S
O -3.340 -0.656 -0.771
H 0.357 2.288 1.554
H 0.025 -1.540 -1.159
H -1.013 -1.567 0.295
H 2.124 0.047 -0.635
O 0.246 1.047 -1.415
C 2.265 1.709 2.309
H 3.123 1.113 1.994
H -2.493 -3.284 -1.360
H 1.639 2.298 0.345
H 2.304 0.986 4.122
O 1.639 1.126 3.448
H -0.401 0.971 -2.129
C 0.832 0.354 0.753
H 2.605 2.722 2.537
C -0.291 0.403 -0.275
O 1.935 -0.362 0.216
H 0.497 -0.213 1.621
C -2.398 -2.609 -2.206
C 1.239 1.751 1.200
S -2.218 -0.959 -1.609
H -3.311 -2.613 -2.796
O -1.937 -0.110 -2.742
H -1.542 -2.860 -2.826
H -1.131 0.972 0.138
C -0.755 -1.015 -0.609
SMILES: CS(=O)(=O)C[C@H](O)[C@@H](O)CCO

22
C5H11ClO4S
C 0.990 0.627 0.250
O -2.903 -1.746 -0.795
H 1.823 2.294 1.333
H -0.671 -2.998 0.238
O -1.232 -0.360 -2.003
C 1.905 1.827 0.354
H 2.230 -0.445 1.280
H -2.451 0.318 0.715
H 1.694 2.547 -0.429
H -0.989 1.465 -1.360
Cl 3.606 1.303 0.173
S -1.609 -1.137 -0.845
O -0.835 1.982 -0.556
H -0.504 1.619 1.394
O 1.274 -0.335 1.250
H -1.207 -0.722 1.435
C -0.457 1.072 0.449
H 1.098 0.195 -0.752
C -1.447 -0.086 0.586
C -0.410 -2.414 -0.640
H -0.485 -3.022 -1.538
H 0.581 -1.983 -0.539
SMILES: CS(=O)(=O)C[C@H](O)[C@H](O)CCl

22
C5H11ClO4S
H -1.162 -1.367 -0.208
Cl -1.379 2.930 1.293
H 1.139 -0.370 2.492
H -0.208 -0.549 -3.867
O 1.560 0.483 0.549
C -0.097 -1.136 -0.188
C -0.446 0.410 1.748
H -1.497 0.120 1.711
H 0.413 -1.893 0.409
H -0.603 0.590 -2.555
S 0.514 -1.371 -1.838
C 0.177 0.259 0.364
O 1.805 -0.729 -1.916
C -0.347 1.839 2.259
H -1.587 -0.897 -2.789
O 0.391 -2.754 -2.177
C -0.598 -0.454 -2.856
O 0.193 -0.454 2.661
H 0.673 2.206 2.190
H 2.009 0.235 -0.271
H -0.255 1.018 -0.295
H -0.696 1.883 3.284
SMILES: CS(=O)(=O)C[C@H](O)[C@@H](O)CCl